Bond dissociation enthalpy by substituent, computed (isolated molecules, 298.15 K, from a machine-learned potential, ±2 kJ/mol)

substituent: molecule, product, bond dissociation enthalpy (kJ/mol)
- 2-furyl: CS(=O)(=O)CC(N)c1ccco1, [CH2]S(C)(=O)=O + N[CH]c1ccco1, 308
- cyanomethyl: CS(=O)(=O)CC(N)CC#N, [CH2]S(C)(=O)=O + N#CC[CH]N, 360
- H: CS(=O)(=O)CCN, [CH2]S(C)(=O)=O + [CH2]N, 361
- methoxymethyl: COCC(N)CS(C)(=O)=O, COC[CH]N + [CH2]S(C)(=O)=O, 361
- aminomethyl: CS(=O)(=O)CC(N)CN, [CH2]S(C)(=O)=O + N[CH]CN, 363
- 2-oxopropyl: CC(=O)CC(N)CS(C)(=O)=O, CC(=O)C[CH]N + [CH2]S(C)(=O)=O, 364
- ethyl: CCC(N)CS(C)(=O)=O, CC[CH]N + [CH2]S(C)(=O)=O, 365
- hydroxy: CS(=O)(=O)CC(N)O, [CH2]S(C)(=O)=O + N[CH]O, 382

substituent: molecule | product | bond dissociation enthalpy (kJ/mol)
- 4-methylphenyl: Cc1ccc(-c2ncccc2CC(=O)O)cc1 | Cc1ccc(-c2n[c]ccc2CC(=O)O)cc1 + [H] | 448
- phenyl: O=C(O)Cc1cccnc1-c1ccccc1 | O=C(O)Cc1cc[c]nc1-c1ccccc1 + [H] | 448
- benzyl: O=C(O)Cc1cccnc1Cc1ccccc1 | O=C(O)Cc1cc[c]nc1Cc1ccccc1 + [H] | 450
- H: 3-carboxymethylpyridine, O=C(O)Cc1cccnc1 | O=C(O)Cc1cc[c]nc1 + [H] | 450
- dihydroxyboryl: O=C(O)Cc1cccnc1B(O)O | O=C(O)Cc1cc[c]nc1B(O)O + [H] | 451
- aminomethyl: NCc1ncccc1CC(=O)O | NCc1n[c]ccc1CC(=O)O + [H] | 451
- hydroxy: O=C(O)Cc1cccnc1O | O=C(O)Cc1cc[c]nc1O + [H] | 456
- fluoro: O=C(O)Cc1cccnc1F | O=C(O)Cc1cc[c]nc1F + [H] | 457

substituent: molecule, product, bond dissociation enthalpy (kJ/mol)
- vinyl: C=CCC#CCC(C)=O, C=C[CH]C#CCC(C)=O + [H], 329
- amino: CC(=O)CC#CCN, CC(=O)CC#C[CH]N + [H], 341
- formyl: CC(=O)CC#CCC=O, CC(=O)CC#C[CH]C=O + [H], 344
- cyclopropyl: CC(=O)CC#CCC1CC1, CC(=O)CC#C[CH]C1CC1 + [H], 360
- methyl: CCC#CCC(C)=O, C[CH]C#CCC(C)=O + [H], 370
- ethyl: CCCC#CCC(C)=O, CC[CH]C#CCC(C)=O + [H], 373
- isopropyl: CC(=O)CC#CCC(C)C, CC(=O)CC#C[CH]C(C)C + [H], 375
- hydroxymethyl: CC(=O)CC#CCCO, CC(=O)CC#C[CH]CO + [H], 380